Conformers, calculated (gas phase, atoms numbered as in the SMILES, hydrogens last, ±0.1 kcal/mol):

**N[C@@H](O)CC(=O)C[SiH3]**

conformer	shape	energy above the lowest (kcal/mol)
1	H9-N1-C2-O3 61°; N1-C2-O3-H12 -178°; N1-C2-C4-C5 177°; C2-C4-C5-O6 10°; C4-C5-C7-Si8 93°; hydrogen bond O3-H···O6 2.05 Å	0.00
2	H9-N1-C2-O3 -56°; N1-C2-O3-H12 -174°; N1-C2-C4-C5 180°; C2-C4-C5-O6 0°; C4-C5-C7-Si8 -92°; hydrogen bond O3-H···O6 2.09 Å	0.12
3	H9-N1-C2-O3 -55°; N1-C2-O3-H12 -175°; N1-C2-C4-C5 179°; C2-C4-C5-O6 3°; C4-C5-C7-Si8 158°; hydrogen bond O3-H···O6 2.09 Å	1.26
4	H9-N1-C2-O3 -59°; N1-C2-O3-H12 64°; N1-C2-C4-C5 -65°; C2-C4-C5-O6 -8°; C4-C5-C7-Si8 175°; hydrogen bond O3-H···O6 2.15 Å	1.33
5	H9-N1-C2-O3 171°; N1-C2-O3-H12 -43°; N1-C2-C4-C5 66°; C2-C4-C5-O6 -6°; C4-C5-C7-Si8 -94°	2.20

**NCc1ccc(-c2ccc(F)cc2)o1**

conformer	shape	energy above the lowest (kcal/mol)
1	H15-N1-C2-C3 59°; N1-C2-C3-C4 112°; C5-C6-C7-C8 177°	0.00
2	H15-N1-C2-C3 -69°; N1-C2-C3-C4 -13°; C5-C6-C7-C8 -1°	0.92
3	H15-N1-C2-C3 58°; N1-C2-C3-C4 112°; C5-C6-C7-C8 168°	1.32

**CC(C)(C)[C@@H]1C[C@@H]2C[C@@H]2C[C@@]1(S)CC(=O)c1cccc(/C=N\O)c1**

conformer	shape	energy above the lowest (kcal/mol)
1	C1-C2-C5-C6 -67°; C10-C11-S12-H43 52°; C10-C11-C13-C14 -60°; C11-C13-C14-O15 1°; C13-C14-C16-C17 -177°	0.00
2	C1-C2-C5-C6 51°; C10-C11-S12-H43 52°; C10-C11-C13-C14 -60°; C11-C13-C14-O15 3°; C13-C14-C16-C17 4°	0.49
3	C1-C2-C5-C6 51°; C10-C11-S12-H43 42°; C10-C11-C13-C14 -63°; C11-C13-C14-O15 75°; C13-C14-C16-C17 3°	0.74
4	C1-C2-C5-C6 76°; C10-C11-S12-H43 32°; C10-C11-C13-C14 67°; C11-C13-C14-O15 -6°; C13-C14-C16-C17 3°	1.05

**CC(C)(C)[C@@H]1C[C@@H]2C[C@@H]2C[C@]1(S)CC(=O)c1cccc(/C=N/O)c1**

conformer	shape	energy above the lowest (kcal/mol)
1	C1-C2-C5-C6 53°; C10-C11-S12-H43 -56°; C10-C11-C13-C14 55°; C11-C13-C14-O15 7°; C13-C14-C16-C17 177°	0.00
2	C1-C2-C5-C6 -178°; C10-C11-S12-H43 -72°; C10-C11-C13-C14 46°; C11-C13-C14-O15 73°; C13-C14-C16-C17 -177°	0.63
3	C1-C2-C5-C6 62°; C10-C11-S12-H43 60°; C10-C11-C13-C14 -61°; C11-C13-C14-O15 1°; C13-C14-C16-C17 179°	1.18
4	C1-C2-C5-C6 179°; C10-C11-S12-H43 119°; C10-C11-C13-C14 58°; C11-C13-C14-O15 9°; C13-C14-C16-C17 -2°	2.40
5	C1-C2-C5-C6 -64°; C10-C11-S12-H43 66°; C10-C11-C13-C14 57°; C11-C13-C14-O15 85°; C13-C14-C16-C17 -22°	3.34

**NCc1cccc(/C=C\CCO)c1**

conformer	shape	energy above the lowest (kcal/mol)
1	H14-N1-C2-C3 67°; N1-C2-C3-C4 -123°; C6-C7-C8-C9 127°; C8-C9-C10-C11 115°; C9-C10-C11-O12 -71°; hydrogen bond O12-H···N1 2.17 Å	0.00
2	H14-N1-C2-C3 66°; N1-C2-C3-C4 40°; C6-C7-C8-C9 144°; C8-C9-C10-C11 110°; C9-C10-C11-O12 -62°	1.28
3	H14-N1-C2-C3 -58°; N1-C2-C3-C4 -88°; C6-C7-C8-C9 47°; C8-C9-C10-C11 117°; C9-C10-C11-O12 -64°	2.32
4	H14-N1-C2-C3 57°; N1-C2-C3-C4 83°; C6-C7-C8-C9 137°; C8-C9-C10-C11 -117°; C9-C10-C11-O12 65°	2.40
5	H14-N1-C2-C3 -58°; N1-C2-C3-C4 86°; C6-C7-C8-C9 -43°; C8-C9-C10-C11 117°; C9-C10-C11-O12 -67°	2.75

**COC1CCN(S(C)(=O)=O)CC1**

conformer	shape	energy above the lowest (kcal/mol)
1	C1-O2-C3-C4 76°; C5-N6-S7-C8 71°; O2 on C3 axial; S7 on N6 equatorial	0.00
2	C1-O2-C3-C4 -167°; C5-N6-S7-C8 70°; O2 on C3 equatorial; S7 on N6 equatorial	0.78
3	C1-O2-C3-C4 -166°; C5-N6-S7-C8 -84°; O2 on C3 equatorial; S7 on N6 equatorial	2.03
4	C1-O2-C3-C4 -74°; C5-N6-S7-C8 84°; O2 on C3 axial; S7 on N6 equatorial	2.12
5	C1-O2-C3-C4 67°; C5-N6-S7-C8 74°	5.93